Computed electron affinities of radicals (isolated molecules, 298.15 K, ±0.6 kcal/mol)

radical: anion; electron affinity (kcal/mol)
- C1CC2CCNC2[N]1: C1CC2CCNC2[N-]1; 22.4
- C1=C(CC2NCCc3cnnnc32)[N]N=N1: c1nn[n-]c1CC1NCCc2cnnnc21; 86.2
- Cc1nncc(C(=O)[CH]c2nccnn2)c1C=CC=NO: Cc1nncc(C(=O)[CH-]c2nccnn2)c1C=CC=NO; 76.2
- Cc1nncc(C(=O)Cc2nccnn2)c1C=CC=N[O]: Cc1nncc(C(=O)Cc2nccnn2)c1C=CC=N[O-]; 64.0
- COC(=O)[CH]CCC#N: COC(=O)[CH-]CCC#N; 49.0
- COC(=O)CC[CH]C#N: COC(=O)CC[CH-]C#N; 37.0